Reaction energies (computed, isolated molecules, 298.15 K, machine-learned potential, ±0.03 eV)

| reaction | heat of reaction (eV) |
| --- | --- |
| CC(C)CC(C)OC(=O)CCc1ccccc1 + O ⇌ CC(C)CC(C)O + O=C(O)CCc1ccccc1 | 0.304 |
| CC(C)CC(C)OC(=O)CCc1ccccc1 + O[N+](=O)[O-] ⇌ CC(C)CC(C)OC(=O)CCc1cccc([N+](=O)[O-])c1 + O | -1.256 |
| CC(C)CC(C)OC(=O)CN + C ⇌ CC(C)CC(C)OC=O + CCN | 0.429 |
| CC(C)CC(C)OC(=O)CN + O ⇌ CC(C)CC(C)O + NCC(=O)O | 0.210 |
| CC(C)OC(=O)CB(O)O + ClCl ⇌ CC(C)(Cl)OC(=O)CB(O)O + Cl | -1.226 |
| CC(C)OC(=O)CB(O)O + C ⇌ CC(C)OC=O + CCB(O)O | 0.680 |
| CC(C)OC(=O)CC(F)F + ClCl ⇌ CC(CCl)OC(=O)CC(F)F + Cl | -1.164 |
| CC(C)OC(=O)CC(F)F + O ⇌ CC(C)O + O=C(O)CC(F)F | 0.223 |